Isomers of C5H12O2S2, computed (gas phase, 298.15 K, ±0.19 kcal/mol):

isomer: ΔH relative to the lowest isomer listed (kcal/mol)
C[S@@](=O)CCC[S@@](C)=O: 0.3
C[S@](=O)CCC[S@@](C)=O: 0.0